Calculated bond strengths (gas phase, 298.15 K, ±2 kJ/mol):

CC(=O)Oc1cccc(S(=O)(=O)NCCl)c1:

bond: radicals formed, bond dissociation enthalpy (kJ/mol)
C-H: CC(=O)Oc1[c]c(S(=O)(=O)NCCl)ccc1 + [H], 486.5
C-H: CC(=O)Oc1cc[c]c(S(=O)(=O)NCCl)c1 + [H], 483.1
C-H: CC(=O)Oc1[c]ccc(S(=O)(=O)NCCl)c1 + [H], 476.3
C-H: CC(=O)Oc1c[c]cc(S(=O)(=O)NCCl)c1 + [H], 474.9
N-H: CC(=O)Oc1cccc(S(=O)(=O)[N]CCl)c1 + [H], 439.7
C-O: CC([O])=O + O=S(=O)(NCCl)c1c[c]ccc1, 418.3
C-H: [CH2]C(=O)Oc1cccc(S(=O)(=O)NCCl)c1 + [H], 412.5
C-H: CC(=O)Oc1cccc(S(=O)(=O)N[CH]Cl)c1 + [H], 401.1
C-C: [CH3] + O=[C]Oc1cccc(S(=O)(=O)NCCl)c1, 400.9
C-N: CC(=O)Oc1cccc(S([NH])(=O)=O)c1 + [CH2]Cl, 371.6
C-S: CC(=O)Oc1c[c]ccc1 + O=[S](=O)NCCl, 357.7
C-Cl: [CH2]NS(=O)(=O)c1cccc(OC(C)=O)c1 + [Cl], 333.8
C-O: C[C]=O + [O]c1cccc(S(=O)(=O)NCCl)c1, 325.3
N-S: CC(=O)Oc1cccc([S](=O)=O)c1 + [NH]CCl, 309.7

N#CC1CCC(=O)C(CO)C1:

C-C: [C]#N + O=C1CC[CH]CC1CO, 501.2
O-H: N#CC1CCC(=O)C(C[O])C1 + [H], 452.0
C-H: N#CC1[CH]C(CO)C(=O)CC1 + [H], 420.2
C-H: N#CC1[CH]CC(=O)C(CO)C1 + [H], 419.8
C-O: [CH2]C1CC(C#N)CCC1=O + [OH], 405.1
C-H: N#CC1CCC(=O)C([CH]O)C1 + [H], 399.7
C-H: N#CC1C[CH]C(=O)C(CO)C1 + [H], 390.4
C-H: N#C[C]1CCC(=O)C(CO)C1 + [H], 382.9
C-H: N#CC1CCC(=O)[C](CO)C1 + [H], 381.9
C-C: N#CC1C[CH]C(=O)CC1 + [CH2]O, 341.1

C=Cc1cccc(C(=O)OC)c1:

C-C: [CH]=C + COC(=O)c1c[c]ccc1, 485.8
C-H: C=Cc1cc[c]c(C(=O)OC)c1 + [H], 477.1
C-H: C=Cc1[c]c(C(=O)OC)ccc1 + [H], 477.0
C-H: C=Cc1c[c]cc(C(=O)OC)c1 + [H], 472.3
C-H: C=Cc1[c]ccc(C(=O)OC)c1 + [H], 469.8
C-H: [CH]=Cc1cccc(C(=O)OC)c1 + [H], 464.0
C-C: C=Cc1c[c]ccc1 + CO[C]=O, 450.6
C-H: C=[C]c1cccc(C(=O)OC)c1 + [H], 433.6
C-O: C=Cc1cccc([C]=O)c1 + C[O], 421.0
C-H: [CH2]OC(=O)c1cccc(C=C)c1 + [H], 414.9
C-O: C=Cc1cccc(C([O])=O)c1 + [CH3], 366.3